# Conformers of Cc1ccc(CC(=O)NCOC(F)(F)F)cc1 (computed, isolated molecules, atoms numbered as in the SMILES, hydrogens last, ±0.4 kJ/mol)

conformer: shape | energy above the lowest (kJ/mol)
- 1: C4-C5-C6-C7 -83°; C5-C6-C7-O8 -177°; C6-C7-N9-C10 173°; C7-N9-C10-O11 -88°; N9-C10-O11-C12 -87° | 0.00
- 2: C4-C5-C6-C7 -97°; C5-C6-C7-O8 -176°; C6-C7-N9-C10 -173°; C7-N9-C10-O11 88°; N9-C10-O11-C12 88° | 0.00
- 3: C4-C5-C6-C7 87°; C5-C6-C7-O8 179°; C6-C7-N9-C10 -175°; C7-N9-C10-O11 90°; N9-C10-O11-C12 88° | 0.10
- 4: C4-C5-C6-C7 116°; C5-C6-C7-O8 93°; C6-C7-N9-C10 -179°; C7-N9-C10-O11 92°; N9-C10-O11-C12 -179° | 10.59
- 5: C4-C5-C6-C7 134°; C5-C6-C7-O8 105°; C6-C7-N9-C10 -10°; C7-N9-C10-O11 -78°; N9-C10-O11-C12 167° | 11.48